Enthalpies of homolysis (calculated, gas phase, 298.15 K, from a machine-learned potential, ±0.6 kcal/mol)

NS(=O)(=O)c1cnnnc1C(=O)Nc1nccs1

bond  radicals formed                           enthalpy of homolysis (kcal/mol)
C-H   NS(=O)(=O)c1cnnnc1C(=O)Nc1nc[c]s1 + [H]   118.9
C-N   [NH]C(=O)c1nnncc1S(N)(=O)=O + [c]1nccs1   116.9
C-H   NS(=O)(=O)c1cnnnc1C(=O)Nc1n[c]cs1 + [H]   115.1
C-H   NS(=O)(=O)c1[c]nnnc1C(=O)Nc1nccs1 + [H]   111.3
N-H   [NH]S(=O)(=O)c1cnnnc1C(=O)Nc1nccs1 + [H]  110.4
C-C   NS(=O)(=O)c1[c]nnnc1 + O=[C]Nc1nccs1      100.3
N-H   NS(=O)(=O)c1cnnnc1C(=O)[N]c1nccs1 + [H]   98.4
C-N   NS(=O)(=O)c1cnnnc1[C]=O + [NH]c1nccs1     84.8
N-S   [NH2] + O=C(Nc1nccs1)c1nnncc1[S](=O)=O    80.7
C-S   N[S](=O)=O + O=C(Nc1nccs1)c1[c]cnnn1      80.7

NS(=O)(=O)c1cocn1

bond  radicals formed             enthalpy of homolysis (kcal/mol)
C-H   NS(=O)(=O)c1[c]ocn1 + [H]   123.8
C-H   NS(=O)(=O)c1co[c]n1 + [H]   119.9
N-H   [NH]S(=O)(=O)c1cocn1 + [H]  107.8
C-S   N[S](=O)=O + [c]1cocn1      88.4
N-S   [NH2] + O=[S](=O)c1cocn1    79.7

NS(=O)(=O)c1csnn1

bond  radicals formed             enthalpy of homolysis (kcal/mol)
C-H   NS(=O)(=O)c1[c]snn1 + [H]   120.8
N-H   [NH]S(=O)(=O)c1csnn1 + [H]  107.8
C-S   N[S](=O)=O + [c]1csnn1      84.2
N-S   [NH2] + O=[S](=O)c1csnn1    79.3

NS(=O)(=O)c1n[nH]c(S(=O)(=O)Nc2nsc(C(F)F)n2)n1

bond  radicals formed                                          enthalpy of homolysis (kcal/mol)
N-H   NS(=O)(=O)C1=N[N]C(S(=O)(=O)Nc2nsc(C(F)F)n2)=N1 + [H]    114.8
C-N   [NH]S(=O)(=O)c1nc(S(N)(=O)=O)n[nH]1 + FC(F)c1n[c]ns1     111.4
N-H   [NH]S(=O)(=O)c1n[nH]c(S(=O)(=O)Nc2nsc(C(F)F)n2)n1 + [H]  109.3
C-F   NS(=O)(=O)c1n[nH]c(S(=O)(=O)Nc2nsc([CH]F)n2)n1 + [F]     105.0
C-C   NS(=O)(=O)c1n[nH]c(S(=O)(=O)Nc2n[c]sn2)n1 + F[CH]F       104.7
N-H   NS(=O)(=O)c1n[nH]c(S(=O)(=O)[N]c2nsc(C(F)F)n2)n1 + [H]   97.8
C-H   NS(=O)(=O)c1n[nH]c(S(=O)(=O)Nc2nsc([C](F)F)n2)n1 + [H]   93.0
C-S   NS(=O)(=O)c1n[c][nH]n1 + O=[S](=O)Nc1nsc(C(F)F)n1        88.5
C-S   N[S](=O)=O + O=S(=O)(Nc1nsc(C(F)F)n1)c1n[c]n[nH]1        84.8
N-S   [NH2] + O=[S](=O)c1n[nH]c(S(=O)(=O)Nc2nsc(C(F)F)n2)n1    80.7
N-S   NS(=O)(=O)c1n[nH]c([S](=O)=O)n1 + [NH]c1nsc(C(F)F)n1     68.7